Computed conformers (gas phase, atoms numbered as in the SMILES, hydrogens last, ±0.004 eV)

C=C[C@@]12CCNC[C@H]1CC[C@@H](C=O)CC2:

conformer  shape                                                                                               energy above the lowest (eV)
1          C1-C2-C3-C4 103°; C10-C11-C12-O13 2°; C2 on C3 axial; C15 on C3 equatorial; C9 on C8 equatorial     0.000
2          C1-C2-C3-C4 87°; C10-C11-C12-O13 125°; C2 on C3 axial; C15 on C3 equatorial; C9 on C8 equatorial    0.012
3          C1-C2-C3-C4 -112°; C10-C11-C12-O13 125°; C2 on C3 axial; C15 on C3 equatorial; C9 on C8 equatorial  0.058
4          C1-C2-C3-C4 15°; C10-C11-C12-O13 4°; C2 on C3 axial; C15 on C3 equatorial; C9 on C8 equatorial      0.063

C=C[C@@]12CCNC[C@H]1CC[C@H](C=O)CC2:

conformer  shape                                                                                              energy above the lowest (eV)
1          C1-C2-C3-C4 72°; C10-C11-C12-O13 3°; C2 on C3 axial; C15 on C3 equatorial; C9 on C8 equatorial     0.000
2          C1-C2-C3-C4 71°; C10-C11-C12-O13 4°; C2 on C3 axial; C15 on C3 equatorial; C9 on C8 equatorial     0.020
3          C1-C2-C3-C4 24°; C10-C11-C12-O13 -2°; C2 on C3 axial; C15 on C3 equatorial; C9 on C8 equatorial    0.047
4          C1-C2-C3-C4 50°; C10-C11-C12-O13 -131°; C2 on C3 axial; C15 on C3 equatorial; C9 on C8 equatorial  0.057
5          C1-C2-C3-C4 52°; C10-C11-C12-O13 -130°; C2 on C3 axial; C15 on C3 equatorial; C9 on C8 equatorial  0.073

C[C@@H](C[C@@H]1CCC[C@@H](C(C)(C)C)C1)O[C@@]1(S)S[C@H]1C(F)(F)NN:

conformer  shape                                                                                                                                energy above the lowest (eV)
1          C1-C2-C3-C4 -62°; C2-C3-C4-C5 -63°; C7-C8-C9-C10 175°; C1-C2-O14-C15 121°; C2-O14-C15-S16 -68°; hydrogen bond N22-H···O14 2.20 Å     0.000
2          C1-C2-C3-C4 58°; C2-C3-C4-C5 -160°; C7-C8-C9-C10 -166°; C1-C2-O14-C15 65°; C2-O14-C15-S16 -103°; hydrogen bond N22-H···O14 2.22 Å    0.010
3          C1-C2-C3-C4 -70°; C2-C3-C4-C5 -55°; C7-C8-C9-C10 71°; C1-C2-O14-C15 127°; C2-O14-C15-S16 -73°                                        0.019
4          C1-C2-C3-C4 -171°; C2-C3-C4-C5 -171°; C7-C8-C9-C10 -52°; C1-C2-O14-C15 101°; C2-O14-C15-S16 -67°; hydrogen bond N23-H···O14 2.05 Å   0.134
5          C1-C2-C3-C4 -71°; C2-C3-C4-C5 81°; C7-C8-C9-C10 -159°; C1-C2-O14-C15 125°; C2-O14-C15-S16 -69°; C3 on C4 equatorial; C9 on C8 axial  0.170